**Isomers (calculated, gas phase, 298.15 K)**

C12H11NO2 (±0.2 kcal/mol)

isomer: ΔH relative to the lowest isomer listed (kcal/mol)
C#C[C@H](O)/C=C/C(=O)c1ccc(N)cc1: 0.6
C#C[C@H](O)/C=C\C(=O)c1ccc(N)cc1: 0.0

C12H21NS2 (±0.7 kcal/mol)

C1C[C@H]2CS[C@@H]3CNCCS[C@H]3C[C@H]2C1: 9.4
C1CC[C@H]2NCC[C@H]3SCC[C@@]23CSC1: 6.5
C1C[C@H]2CC[C@@H](SCC3CC3)CN[C@H]2S1: 28.3
C1C[C@]23CSCC[C@@H]2CSCC[C@H]3CN1: 7.9
C1C[C@H]2C[C@H]3NCSC[C@@H]3C[C@H]2CCS1: 0.0
C1CC[C@H]2CCS[C@H]3NCSC[C@]23CC1: 7.5